## Computed geometry (isolated molecules, Å, at the energy minimum)

22
C8H10O4
O 1.1496 -2.2436 -1.3419
H -1.1169 -0.4222 -0.0749
H 0.8305 2.5006 -2.4315
H 0.5034 1.5158 1.7389
C -0.0450 -0.6151 -0.0157
H 0.1917 1.5405 -3.7964
O 1.6605 1.0368 -0.4607
C 0.6867 0.4328 -0.8276
C 0.4002 -0.6182 1.4468
C -1.4443 0.8809 2.1803
H 1.4839 -0.7219 1.4835
H 0.3455 0.5931 3.2204
O -0.7058 -2.8689 -0.2494
C -2.6396 1.0336 2.1425
C 0.2202 -1.9691 -0.6318
C 0.7792 1.5154 -2.8865
H -0.0477 -1.4787 1.9424
H 1.7856 1.1579 -3.0865
H -3.6909 1.1791 2.1229
O 0.1006 0.6016 -2.0160
H -0.4483 -3.7104 -0.6470
C 0.0008 0.6600 2.1885
SMILES: C#CCC[C@H](C(=O)O)C(=O)OC